**Heats of reaction, calculated (isolated molecules, 298.15 K, from a machine-learned potential, ±4 kJ/mol)**

| reaction | type | heat of reaction (kJ/mol) | Gibbs energy of reaction (kJ/mol) |
| --- | --- | --- | --- |
| O=C(OCC1CC1)c1cccc(CO)c1 + methane, C ⇌ methylcyclopropane, CC1CC1 + COC(=O)c1cccc(CO)c1 | exchange of groups with methane | 24 | 12 |
| CC(=O)OC1CCN(S(C)(=O)=O)CC1 + chlorine, ClCl ⇌ CC(=O)OC1CCN(S(=O)(=O)CCl)CC1 + hydrogen chloride, Cl | chlorination of a saturated carbon | -94 | -92 |